# Computed tautomers (isolated molecules, 298.15 K, machine-learned potential, ±1.9 kJ/mol)

| tautomer A | tautomer B | ΔH (A to B) (kJ/mol) | ΔG (A to B) (kJ/mol) |
| --- | --- | --- | --- |
| N=C(O)c1cncc(F)c1 | NC(=O)c1cncc(F)c1 | -49.0 | -50.5 |